Bond strengths of OC1CCCC(F)C1 (calculated, isolated molecules, 298.15 K, from a machine-learned potential, ±0.5 kcal/mol)

bond: radicals formed | bond dissociation enthalpy (kcal/mol)
C-O: hydroxyl radical, [OH] + FC1C[CH]CCC1 | 95.6
C-F: OC1C[CH]CCC1 + fluorine atom, [F] | 115.1
O-H: [O]C1CCCC(F)C1 + hydrogen atom, [H] | 106.3
C-H: O[C]1CCCC(F)C1 + hydrogen atom, [H] | 94.4
C-H: OC1[CH]CCC(F)C1 + hydrogen atom, [H] | 100.2
C-H: OC1C[CH]CC(F)C1 + hydrogen atom, [H] | 99.2
C-H: OC1CC[CH]C(F)C1 + hydrogen atom, [H] | 99.9
C-H: OC1CCC[C](F)C1 + hydrogen atom, [H] | 98.6
C-H: OC1[CH]C(F)CCC1 + hydrogen atom, [H] | 101.1